# Heats of reaction (computed, gas phase, 298.15 K, ±3 kJ/mol)

reaction: type; heat of reaction (kJ/mol); Gibbs energy of reaction (kJ/mol); log10 K
CCC(CC#N)C(=O)NCO + C ⇌ C#N + CCC(CC)C(=O)NCO: exchange of groups with methane; 41.3; 38.6; -6.8
CCC(CC#N)C(=O)NCO ⇌ CCC(CC#N)C(=O)NC=O + [H][H]: loss of hydrogen from the alcohol; 47.6; 9.8; -1.7